# Calculated reaction enthalpies from bond strengths (gas phase, 298.15 K, bond dissociation enthalpies in kJ/mol, ±2 kJ/mol)

N#CC1CCCCC1=O + hydrogen chloride (Cl) -> O=C1CCCCC1Cl + hydrogen cyanide (C#N); broken C-C in N#CC1CCCCC1=O 459, Cl-H in hydrogen chloride (Cl) 431; formed C-Cl in O=C1CCCCC1Cl 314, C-H in hydrogen cyanide (C#N) 528; ΔH 890 - 842 = 48 kJ/mol

CCC(C)CSC + chlorine (ClCl) -> CSCC(C)CCCl + hydrogen chloride (Cl); broken C-H in CCC(C)CSC 422, Cl-Cl in chlorine (ClCl) 242; formed C-Cl in CSCC(C)CCCl 356, H-Cl in hydrogen chloride (Cl) 431; ΔH 664 - 787 = -123 kJ/mol